Conformers (calculated, isolated molecules, atoms numbered as in the SMILES, hydrogens last, machine-learned potential, ±0.4 kJ/mol)

**O=C(Nc1[nH]cc2ccncc12)c1ccoc1**

conformer,shape,ΔE (kJ/mol)
1,O1-C2-N3-C4 0°; C2-N3-C4-N5 0°; O1-C2-C13-C14 -180°; hydrogen bond N5-H···O1 1.99 Å,0.00
2,O1-C2-N3-C4 0°; C2-N3-C4-N5 0°; O1-C2-C13-C14 0°; hydrogen bond N5-H···O1 2.01 Å,3.63

**N#C[C@](N)(Cc1ccccc1)C(=O)O**

conformer,shape,ΔE (kJ/mol)
1,C2-C3-N4-H15 36°; C2-C3-C5-C6 68°; C3-C5-C6-C7 98°; C2-C3-C12-O13 41°; C3-C12-O14-H24 6°; hydrogen bond O14-H···N4 1.93 Å,0.00
2,C2-C3-N4-H15 -148°; C2-C3-C5-C6 172°; C3-C5-C6-C7 -96°; C2-C3-C12-O13 75°; C3-C12-O14-H24 -2°; hydrogen bond O14-H···N4 1.89 Å,2.20
3,C2-C3-N4-H15 -63°; C2-C3-C5-C6 66°; C3-C5-C6-C7 -87°; C2-C3-C12-O13 109°; C3-C12-O14-H24 180°,2.96
4,C2-C3-N4-H15 62°; C2-C3-C5-C6 -180°; C3-C5-C6-C7 -88°; C2-C3-C12-O13 -122°; C3-C12-O14-H24 -178°,3.11
5,C2-C3-N4-H15 159°; C2-C3-C5-C6 69°; C3-C5-C6-C7 95°; C2-C3-C12-O13 -146°; C3-C12-O14-H24 176°,6.64